## Electron affinities of radicals, calculated (isolated molecules, 298.15 K, ±0.02 eV)

radical	anion	electron affinity (eV)
CP(C)c1cc([S])no1	CP(C)c1cc([S-])no1	2.830
[CH2]S(=O)(=O)c1ccno1	[CH2-]S(=O)(=O)c1ccno1	2.843
[CH2]S(=O)c1ccon1	[CH2-]S(=O)c1ccon1	2.168
CSc1cc(C[NH])no1	CSc1cc(C[NH-])no1	1.263
CSc1cc(C[NH])on1	CSc1cc(C[NH-])on1	1.338